Computed proton affinities (isolated molecules, 298.15 K, from a machine-learned potential, ±0.03 eV)

O=C1CC([SiH3])C(=O)N1:

ion formed: atom; proton affinity (eV)
- O=C1CC([SiH3])C(=[OH+])N1: O; 8.600
- O=C1NC(=[OH+])CC1[SiH3]: O; 8.557

O=C1CC(c2ccc(C(F)(F)F)cc2)C(=O)N1:

- O=C1CC(c2ccc(C(F)(F)F)cc2)C(=[OH+])N1: O; 8.557
- O=C1NC(=[OH+])CC1c1ccc(C(F)(F)F)cc1: O; 8.440

O=C1CC(c2ccc(Cl)cc2)C(=O)N1:

- O=C1CC(c2ccc(Cl)cc2)C(=[OH+])N1: O; 8.668
- O=C1NC(=[OH+])CC1c1ccc(Cl)cc1: O; 8.525

O=C1CC(c2ccc(F)cc2)C(=O)N1:

- O=C1CC(c2ccc(F)cc2)C(=[OH+])N1: O; 8.676
- O=C1NC(=[OH+])CC1c1ccc(F)cc1: O; 8.534

O=C1CC(c2ccc([N+](=O)[O-])cc2)C(=O)N1:

- O=C1CC(c2ccc([N+](=O)[O-])cc2)C(=[OH+])N1: O; 8.441
- O=C1NC(=[OH+])CC1c1ccc([N+](=O)[O-])cc1: O; 8.349

O=C1CC(c2cccs2)C(=O)N1:

- O=C1CC(c2cccs2)C(=[OH+])N1: O; 8.739
- O=C1NC(=[OH+])CC1c1cccs1: O; 8.578